Calculated bond lengths and angles (gas phase, atoms numbered as in the SMILES, hydrogens last)

**CO[C@@H]1CC[C@H](Cl)CC1**

| bond | length (Å) |
| --- | --- |
| C1-O2 | 1.409 |
| O2-C3 | 1.415 |
| C3-C4 | 1.524 |
| C4-C5 | 1.526 |
| C5-C6 | 1.520 |
| C6-Cl7 | 1.804 |
| C6-C8 | 1.520 |
| C8-C9 | 1.524 |
| C9-C3 | 1.517 |
| C1-H10 | 1.092 |
| C1-H11 | 1.086 |
| C1-H12 | 1.095 |
| C3-H13 | 1.102 |
| C4-H14 | 1.091 |
| C4-H15 | 1.090 |
| C5-H16 | 1.095 |
| C5-H17 | 1.089 |
| C6-H18 | 1.087 |
| C8-H19 | 1.089 |
| C8-H20 | 1.095 |
| C9-H21 | 1.091 |
| C9-H22 | 1.090 |

| angle | value (degrees) |
| --- | --- |
| C1-O2-C3 | 113.7 |
| O2-C3-C4 | 112.5 |
| O2-C3-C9 | 106.8 |
| C4-C3-C9 | 110.5 |
| C3-C4-C5 | 110.9 |
| C4-C5-C6 | 112.4 |
| C5-C6-Cl7 | 109.8 |
| C5-C6-C8 | 111.5 |
| Cl7-C6-C8 | 109.9 |
| C6-C8-C9 | 112.2 |
| C8-C9-C3 | 111.3 |

**CO[C@@H]1CC[C@@H](F)CC1**

| bond | length (Å) |
| --- | --- |
| C1-O2 | 1.408 |
| O2-C3 | 1.423 |
| C3-C4 | 1.519 |
| C4-C5 | 1.526 |
| C5-C6 | 1.514 |
| C6-F7 | 1.404 |
| C6-C8 | 1.515 |
| C8-C9 | 1.525 |
| C9-C3 | 1.526 |
| C1-H10 | 1.087 |
| C1-H11 | 1.095 |
| C1-H12 | 1.093 |
| C3-H13 | 1.097 |
| C4-H14 | 1.089 |
| C4-H15 | 1.091 |
| C5-H16 | 1.090 |
| C5-H17 | 1.091 |
| C6-H18 | 1.090 |
| C8-H19 | 1.090 |
| C8-H20 | 1.092 |
| C9-H21 | 1.091 |
| C9-H22 | 1.090 |

| angle | value (degrees) |
| --- | --- |
| C1-O2-C3 | 113.6 |
| O2-C3-C4 | 106.4 |
| O2-C3-C9 | 112.3 |
| C4-C3-C9 | 110.2 |
| C3-C4-C5 | 111.4 |
| C4-C5-C6 | 111.7 |
| C5-C6-F7 | 108.3 |
| C5-C6-C8 | 112.4 |
| F7-C6-C8 | 108.1 |
| C6-C8-C9 | 111.2 |
| C8-C9-C3 | 111.1 |

**CO[C@@H]1CC[C@H](OC(C)=O)CC1**

| bond | length (Å) |
| --- | --- |
| C1-O2 | 1.408 |
| O2-C3 | 1.421 |
| C3-C4 | 1.520 |
| C4-C5 | 1.526 |
| C5-C6 | 1.514 |
| C6-O7 | 1.443 |
| O7-C8 | 1.344 |
| C8-C9 | 1.500 |
| C8=O10 | 1.205 |
| C6-C11 | 1.518 |
| C11-C12 | 1.526 |
| C12-C3 | 1.527 |
| C1-H13 | 1.093 |
| C1-H14 | 1.095 |
| C1-H15 | 1.086 |
| C3-H16 | 1.097 |
| C4-H17 | 1.093 |
| C4-H18 | 1.089 |
| C5-H19 | 1.090 |
| C5-H20 | 1.090 |
| C6-H21 | 1.092 |
| C9-H22 | 1.084 |
| C9-H23 | 1.088 |
| C9-H24 | 1.088 |
| C11-H25 | 1.092 |
| C11-H26 | 1.089 |
| C12-H27 | 1.093 |
| C12-H28 | 1.090 |

| angle | value (degrees) |
| --- | --- |
| C1-O2-C3 | 113.6 |
| O2-C3-C4 | 106.5 |
| O2-C3-C12 | 112.0 |
| C4-C3-C12 | 110.4 |
| C3-C4-C5 | 111.5 |
| C4-C5-C6 | 110.1 |
| C5-C6-O7 | 106.9 |
| C5-C6-C11 | 111.6 |
| O7-C6-C11 | 110.2 |
| C6-O7-C8 | 116.2 |
| O7-C8-C9 | 110.8 |
| O7-C8-O10 | 124.0 |
| C9-C8-O10 | 125.1 |
| C6-C11-C12 | 110.0 |